# Calculated geometry and vibrations (gas phase, Å, at the energy minimum)

## NCc1ccc([SiH3])cc1, C7H11NSi

20
NCc1ccc([SiH3])cc1
N 0.930 -2.247 -2.339
C -0.377 -1.775 -1.889
C -0.240 -0.743 -0.800
C 0.761 0.227 -0.858
C 0.856 1.199 0.129
C -0.040 1.235 1.205
Si 0.106 2.525 2.538
C -1.038 0.257 1.254
C -1.133 -0.720 0.268
H 1.388 -2.760 -1.598
H 0.824 -2.881 -3.119
H -0.872 -1.319 -2.748
H -1.038 -2.572 -1.530
H 1.463 0.206 -1.679
H 1.638 1.945 0.054
H 0.501 3.819 1.946
H -1.194 2.667 3.224
H 1.125 2.153 3.542
H -1.750 0.253 2.069
H -1.911 -1.471 0.329

Harmonic vibrations (cm^-1): 14, 40, 92, 156, 201, 262, 291, 346, 401, 436, 510, 638, 640, 660, 670, 746, 803, 823, 862, 868, 944, 958, 973, 974, 996, 1001, 1041, 1071, 1126, 1138, 1178, 1206, 1241, 1284, 1314, 1356, 1416, 1436, 1512, 1540, 1603, 1650, 1660, 2242, 2249, 2253, 2995, 3056, 3161, 3162, 3178, 3203, 3505, 3595
Zero-point energy: 101.0 kcal/mol
Entropy at 298.15 K (vibrations below 60 cm^-1 counted as 60): 409.6 J/(mol K)
Rotational constants (GHz): 4.397, 0.662, 0.592

## Nc1ccc(-c2ccc(-c3cccs3)cc2)cc1, C16H13NS

31
Nc1ccc(-c2ccc(-c3cccs3)cc2)cc1
N 4.545 0.565 4.139
C 3.508 0.395 3.220
C 3.775 0.295 1.853
C 2.739 0.186 0.939
C 1.403 0.174 1.349
C 0.305 0.053 0.372
C -0.856 -0.665 0.675
C -1.888 -0.784 -0.244
C -1.800 -0.183 -1.502
C -2.876 -0.304 -2.488
C -2.785 -0.239 -3.856
C -4.037 -0.393 -4.506
C -5.064 -0.573 -3.624
S -4.513 -0.550 -2.005
C -0.643 0.542 -1.806
C 0.389 0.653 -0.888
C 1.147 0.278 2.719
C 2.177 0.387 3.640
H 5.433 0.205 3.833
H 4.326 0.252 5.071
H 4.801 0.296 1.508
H 2.974 0.082 -0.112
H -0.938 -1.164 1.631
H -2.761 -1.371 0.008
H -1.848 -0.111 -4.375
H -4.169 -0.378 -5.577
H -6.110 -0.715 -3.839
H -0.568 1.047 -2.760
H 1.259 1.244 -1.139
H 0.124 0.296 3.070
H 1.950 0.480 4.695

Harmonic vibrations (cm^-1): 34, 36, 60, 72, 102, 137, 189, 202, 267, 278, 330, 378, 394, 400, 413, 420, 454, 495, 529, 556, 586, 594, 627, 642, 653, 662, 705, 731, 747, 755, 764, 829, 830, 841, 845, 851, 864, 870, 916, 956, 971, 973, 980, 986, 1020, 1036, 1052, 1072, 1092, 1100, 1133, 1147, 1200, 1209, 1238, 1288, 1290, 1309, 1317, 1321, 1341, 1358, 1388, 1435, 1469, 1475, 1535, 1563, 1584, 1602, 1630, 1656, 1659, 1674, 3170, 3170, 3175, 3179, 3188, 3190, 3193, 3196, 3211, 3225, 3256, 3568, 3670
Zero-point energy: 153.7 kcal/mol
Entropy at 298.15 K (vibrations below 60 cm^-1 counted as 60): 512.8 J/(mol K)
Rotational constants (GHz): 1.876, 0.132, 0.125